# Electron affinities of radicals, computed (isolated molecules, 298.15 K, ±2 kJ/mol)

radical	anion	electron affinity (kJ/mol)
[CH2]C(=O)c1cccc(NC(=O)CC(N)=O)c1	[CH2-]C(=O)c1cccc(NC(=O)CC(N)=O)c1	225
CC(=O)c1cccc([N]C(=O)CC(N)=O)c1	CC(=O)c1cccc([N-]C(=O)CC(N)=O)c1	334
CC(=O)c1cccc(NC(=O)[CH]C(N)=O)c1	CC(=O)c1cccc(NC(=O)[CH-]C(N)=O)c1	295
CC(=O)c1cccc(NC(=O)CC([NH])=O)c1	CC(=O)c1cccc(NC(=O)CC([NH-])=O)c1	378
[O]CCCC1CC1	[O-]CCCC1CC1	185
C=C(C)[CH]C(=O)OOC	C=C(C)[CH-]C(=O)OOC	191
CO[C](N)C(=O)NCCN	CO[C-](N)C(=O)NCCN	98
COC([NH])C(=O)NCCN	COC([NH-])C(=O)NCCN	170
COC(N)C(=O)[N]CCN	COC(N)C(=O)[N-]CCN	297
[NH]C(=O)c1cscc1F	[NH-]C(=O)c1cscc1F	304
C1=N[N]C2=C1CCOC2	c1n[n-]c2c1CCOC2	283
O=C([N]CC(F)(F)F)c1cccc([N+](=O)[O-])c1	O=C([N-]CC(F)(F)F)c1cccc([N+](=O)[O-])c1	375
[CH2]C(=O)CC=C=CC(F)F	[CH2-]C(=O)CC=C=CC(F)F	224
CC(=O)[CH]C=C=CC(F)F	CC(=O)[CH-]C=C=CC(F)F	220